Reaction thermochemistry (calculated, gas phase, 298.15 K, ±0.03 eV)

{"reaction": "O=CC1(O)CCCCO1 + O (water) -> OC(O)C1(O)CCCCO1", "heat_of_reaction_ev": -0.473, "gibbs_energy_of_reaction_ev": 0.039}
{"reaction": "O=CC1(O)CCCCO1 + OO (hydrogen peroxide) -> O=C(O)C1(O)CCCCO1 + O (water)", "heat_of_reaction_ev": -3.745, "gibbs_energy_of_reaction_ev": -3.681}
{"reaction": "O=CC1(O)CCOC1 -> O=CC1=COCC1 + O (water)", "heat_of_reaction_ev": 0.165, "gibbs_energy_of_reaction_ev": -0.351}
{"reaction": "O=CC1(O)CCOC1 + CO (methanol) -> COC(O)C1(O)CCOC1", "heat_of_reaction_ev": -0.586, "gibbs_energy_of_reaction_ev": -0.023}